Computed positions (nm), displacements from the relaxed shape (nm), forces (kJ/mol/nm, ±9) and work on the way back, half of force times distance (kJ/mol), a distorted molecule. Atoms in the order of the SMILES, hydrogens last

**FCCc1ccco1**

atom,x (nm),y (nm),z (nm),dx (nm),dy (nm),dz (nm),Fx (kJ/mol/nm),Fy (kJ/mol/nm),Fz (kJ/mol/nm),work (kJ/mol)
F1,-0.1927,0.2095,-0.1570,0.0183,-0.0049,0.0092,-1531,1517,-2477,29.1
C2,-0.1425,0.1103,-0.0753,0.0186,-0.0153,-0.0032,-15534,5204,4390,191.3
C3,-0.0300,0.0848,-0.1147,-0.0102,-0.0014,-0.0044,14747,-6357,-900,68.8
C4,0.0327,-0.0107,-0.0058,-0.0055,-0.0022,0.0060,-971,3529,-4183,13.8
C5,0.0769,-0.1344,-0.0375,0.0061,0.0057,-0.0210,317,1563,4844,45.4
C6,0.1225,-0.1671,0.0948,0.0024,0.0074,-0.0189,1340,-4090,3797,49.4
C7,0.0980,-0.0635,0.1781,-0.0152,-0.0023,-0.0091,3739,-536,6888,59.1
O8,0.0622,0.0517,0.1242,-0.0012,0.0104,0.0114,-1624,-2460,-4268,36.1
H9,-0.2236,0.0414,-0.0635,0.0031,0.0028,0.0066,39,-1632,-857,5.1
H10,-0.1668,0.1631,0.0102,-0.0035,-0.0117,-0.0147,1282,620,2936,27.5
H11,-0.0247,0.0407,-0.2084,-0.0040,0.0019,-0.0001,-7,-1383,-1589,1.2
H12,0.0464,0.1532,-0.1194,0.0049,-0.0229,-0.0025,968,2681,6,28.3
H13,0.0403,-0.2115,-0.0934,-0.0211,-0.0071,0.0088,-606,-992,-2328,0.3
H14,0.1582,-0.2746,0.1513,0.0027,-0.0044,0.0040,-979,3056,-2105,12.3
H15,0.1338,-0.0489,0.3062,-0.0047,-0.0116,0.0174,-1181,-721,-4152,29.2

Sum of the work: 596.9 kJ/mol. Energy above the relaxed shape: 583.9 kJ/mol